Bonds broken and formed (computed, isolated molecules, 298.15 K, bond dissociation enthalpies in kcal/mol, ±0.5 kcal/mol):

CCCOC(=O)CN + chlorine, ClCl → hydrogen chloride, Cl + CCCOC(=O)C(N)Cl
Broken: H-C in CCCOC(=O)CN 81.0, Cl-Cl in chlorine, ClCl 57.8
Formed: H-Cl in hydrogen chloride, Cl 103.0, C-Cl in CCCOC(=O)C(N)Cl 67.3
ΔH = 138.8 - 170.3 = -31.5 kcal/mol